Conformers (computed, isolated molecules, atoms numbered as in the SMILES, hydrogens last, from a machine-learned potential, ±0.1 kcal/mol)

Cc1ccc(NC(=S)NC2CC2)cc1:

| conformer | shape | ΔE (kcal/mol) |
| --- | --- | --- |
| 1 | C4-C5-N6-C7 -127°; C5-N6-C7-S8 179°; N6-C7-N9-C10 176°; C7-N9-C10-C11 84° | 0.00 |
| 2 | C4-C5-N6-C7 -122°; C5-N6-C7-S8 178°; N6-C7-N9-C10 -177°; C7-N9-C10-C11 -150° | 0.30 |
| 3 | C4-C5-N6-C7 3°; C5-N6-C7-S8 0°; N6-C7-N9-C10 14°; C7-N9-C10-C11 -81° | 0.87 |
| 4 | C4-C5-N6-C7 31°; C5-N6-C7-S8 -148°; N6-C7-N9-C10 24°; C7-N9-C10-C11 47° | 1.31 |
| 5 | C4-C5-N6-C7 -50°; C5-N6-C7-S8 2°; N6-C7-N9-C10 -176°; C7-N9-C10-C11 -154° | 3.32 |

C=C(C)C[C@H](OC(C)=O)C(C)(C)C:

| conformer | shape | ΔE (kcal/mol) |
| --- | --- | --- |
| 1 | C1-C2-C4-C5 109°; C2-C4-C5-O6 -64°; C4-C5-O6-C7 104°; C5-O6-C7-C8 -178°; C4-C5-C10-C11 -63° | 0.00 |
| 2 | C1-C2-C4-C5 -9°; C2-C4-C5-O6 -72°; C4-C5-O6-C7 129°; C5-O6-C7-C8 -179°; C4-C5-C10-C11 -68° | 1.21 |
| 3 | C1-C2-C4-C5 -131°; C2-C4-C5-O6 -164°; C4-C5-O6-C7 84°; C5-O6-C7-C8 -179°; C4-C5-C10-C11 54° | 2.15 |
| 4 | C1-C2-C4-C5 -96°; C2-C4-C5-O6 -71°; C4-C5-O6-C7 128°; C5-O6-C7-C8 179°; C4-C5-C10-C11 -66° | 2.26 |
| 5 | C1-C2-C4-C5 122°; C2-C4-C5-O6 64°; C4-C5-O6-C7 81°; C5-O6-C7-C8 -179°; C4-C5-C10-C11 72° | 2.37 |

O=C(c1cccs1)[C@H]1CO1:

| conformer | shape | ΔE (kcal/mol) |
| --- | --- | --- |
| 1 | O1-C2-C3-C4 -178°; O1-C2-C8-C9 -30° | 0.00 |
| 2 | O1-C2-C3-C4 3°; O1-C2-C8-C9 -34° | 0.56 |
| 3 | O1-C2-C3-C4 -176°; O1-C2-C8-C9 46° | 0.70 |

O=C[C@H]1CC[C@@H](c2ccc([N+](=O)[O-])cc2)C1:

| conformer | shape | ΔE (kcal/mol) |
| --- | --- | --- |
| 1 | O1-C2-C3-C4 -107°; C5-C6-C7-C8 -114°; C9-C10-N11-O12 -1° | 0.00 |
| 2 | O1-C2-C3-C4 0°; C5-C6-C7-C8 -122°; C9-C10-N11-O12 -1° | 1.44 |
| 3 | O1-C2-C3-C4 3°; C5-C6-C7-C8 174°; C9-C10-N11-O12 -1° | 2.16 |

CC(=O)N[C@H]1CCCCCC[C@H]1C(=O)NC1CCC1:

| conformer | shape | ΔE (kcal/mol) |
| --- | --- | --- |
| 1 | C1-C2-N4-C5 179°; C2-N4-C5-C6 169°; C11-C12-C13-O14 58°; C12-C13-N15-C16 -176°; C13-N15-C16-C17 -131° | 0.00 |
| 2 | C1-C2-N4-C5 -178°; C2-N4-C5-C6 121°; C11-C12-C13-O14 -22°; C12-C13-N15-C16 -178°; C13-N15-C16-C17 -156°; hydrogen bond N15-H···O3 2.04 Å | 0.75 |
| 3 | C1-C2-N4-C5 -178°; C2-N4-C5-C6 170°; C11-C12-C13-O14 54°; C12-C13-N15-C16 -174°; C13-N15-C16-C17 86° | 1.79 |
| 4 | C1-C2-N4-C5 -177°; C2-N4-C5-C6 119°; C11-C12-C13-O14 -19°; C12-C13-N15-C16 -178°; C13-N15-C16-C17 89°; hydrogen bond N15-H···O3 2.05 Å | 1.94 |
| 5 | C1-C2-N4-C5 -177°; C2-N4-C5-C6 164°; C11-C12-C13-O14 57°; C12-C13-N15-C16 -176°; C13-N15-C16-C17 -149° | 2.22 |

CC(=O)N[C@H]1CCCCCC[C@@H]1C(=O)NC1CCC1:

| conformer | shape | ΔE (kcal/mol) |
| --- | --- | --- |
| 1 | C1-C2-N4-C5 177°; C2-N4-C5-C6 -72°; C11-C12-C13-O14 -56°; C12-C13-N15-C16 175°; C13-N15-C16-C17 148° | 0.00 |
| 2 | C1-C2-N4-C5 -178°; C2-N4-C5-C6 118°; C11-C12-C13-O14 89°; C12-C13-N15-C16 -179°; C13-N15-C16-C17 100°; hydrogen bond N15-H···O3 2.10 Å | 0.04 |
| 3 | C1-C2-N4-C5 -174°; C2-N4-C5-C6 -68°; C11-C12-C13-O14 -90°; C12-C13-N15-C16 10°; C13-N15-C16-C17 -173° | 2.22 |
| 4 | C1-C2-N4-C5 -174°; C2-N4-C5-C6 -70°; C11-C12-C13-O14 -70°; C12-C13-N15-C16 0°; C13-N15-C16-C17 172° | 2.29 |
| 5 | C1-C2-N4-C5 -174°; C2-N4-C5-C6 -63°; C11-C12-C13-O14 -86°; C12-C13-N15-C16 180°; C13-N15-C16-C17 158° | 3.11 |